# Binding of pairs of molecules (calculated, isolated molecules, best geometry found, against the relaxed molecules far apart, machine-learned potential, ±0.4 kJ/mol)

pair                                       energy gained on contact (kJ/mol)
CCC=N with c1ccccc1 (benzene)              16
O=C(Br)CF with Clc1ccccc1 (chlorobenzene)  22

23
CCC=N and c1ccccc1, energy gained on contact 16 kJ/mol
C 0.194 0.427 1.953
C -0.975 1.342 1.635
C -0.660 2.467 0.689
N 0.436 2.701 0.089
H -0.118 -0.361 2.636
H 0.580 -0.051 1.053
H 1.008 0.976 2.427
H -1.381 1.782 2.549
H -1.796 0.768 1.196
H -1.481 3.158 0.495
H 1.129 1.994 0.336
C 1.577 -0.943 -1.544
C 0.558 -0.049 -1.857
C -0.764 -0.375 -1.570
C -1.067 -1.593 -0.970
C -0.047 -2.486 -0.655
C 1.274 -2.161 -0.942
H 2.604 -0.691 -1.766
H 0.791 0.905 -2.309
H -1.553 0.323 -1.811
H -2.094 -1.846 -0.749
H -0.282 -3.432 -0.188
H 2.067 -2.855 -0.699

19
O=C(Br)CF and Clc1ccccc1, energy gained on contact 22 kJ/mol
O 2.180 -1.046 -1.995
C 2.149 -1.015 -0.819
Br 3.385 0.089 0.233
C 1.227 -1.755 0.116
F 0.396 -2.574 -0.593
H 0.644 -1.019 0.671
H 1.830 -2.345 0.805
Cl -1.881 0.532 3.038
C -1.379 0.694 1.388
C -1.977 -0.097 0.414
C -1.558 0.028 -0.906
C -0.559 0.934 -1.245
C 0.027 1.720 -0.258
C -0.379 1.603 1.068
H -2.748 -0.800 0.690
H -2.008 -0.594 -1.667
H -0.231 1.020 -2.271
H 0.808 2.421 -0.514
H 0.072 2.203 1.844